Geometry (calculated, gas phase, Å, at the energy minimum)

36
C13H19NO2S
H 0.74 -2.24 1.52
H -1.73 0.57 1.98
H 0.01 2.21 -1.98
C 2.95 3.48 -0.84
C -0.95 -1.39 2.53
N 0.93 -1.23 -0.77
H 3.73 0.21 -1.29
H -1.41 -1.90 -1.47
H -1.50 -2.77 0.07
C 0.18 -1.29 1.51
H -4.07 -0.29 1.45
H 4.75 2.35 -0.56
C -0.24 -1.00 0.07
S 1.09 -0.42 -2.18
H -3.48 -1.92 1.73
O 2.06 -1.16 -2.93
H -0.46 0.06 -0.02
C -3.18 -0.92 1.38
C -2.11 -0.40 2.33
C 3.71 2.32 -0.86
H 3.40 4.41 -0.52
H -3.60 -1.49 -0.64
C 1.81 1.10 -1.66
H -2.58 -0.21 3.30
H 1.03 4.36 -1.23
H 0.89 -0.52 1.81
C 3.15 1.12 -1.27
H -0.52 -1.25 3.52
H -1.37 -2.40 2.52
C 1.04 2.25 -1.65
C -1.49 -1.77 -0.39
H 1.24 -2.19 -0.88
C 1.62 3.45 -1.24
H -2.68 -0.01 -0.50
O -0.18 -0.10 -2.74
C -2.78 -1.01 -0.09
SMILES: O=S(=O)(NC1CCCCCC1)c1ccccc1